## Conformers of c1ccc2c(c1)CCCCS2 (computed, isolated molecules, atoms numbered as in the SMILES, hydrogens last, from a machine-learned potential, ±0.004 eV)

| conformer | shape | energy above the lowest (eV) |
| --- | --- | --- |
| 1 | differs in other angles | 0.000 |
| 2 | differs in other angles | 0.077 |
| 3 | differs in other angles | 0.137 |